## Enthalpies of homolysis (computed, gas phase, 298.15 K, ±2 kJ/mol)

### N#CC1CCC(C2CC2)CC1

| bond | radicals formed | enthalpy of homolysis (kJ/mol) |
| --- | --- | --- |
| C-H | N#C[C]1CCC(C2CC2)CC1 + [H] (hydrogen atom) | 379.0 |
| C-H | N#CC1CC[C](C2CC2)CC1 + [H] (hydrogen atom) | 403.8 |
| C-C | N#CC1CC[CH]CC1 + [CH]1CC1 | 412.2 |
| C-H | N#CC1C[CH]C(C2CC2)CC1 + [H] (hydrogen atom) | 417.4 |
| C-H | N#CC1[CH]CC(C2CC2)CC1 + [H] (hydrogen atom) | 419.0 |
| C-H | N#CC1CCC([C]2CC2)CC1 + [H] (hydrogen atom) | 445.9 |
| C-H | N#CC1CCC(C2[CH]C2)CC1 + [H] (hydrogen atom) | 455.6 |
| C-C | [C]#N + [CH]1CCC(C2CC2)CC1 | 505.3 |

### CC(=O)c1cc(S)cc(-c2ccccc2)n1

| bond | radicals formed | enthalpy of homolysis (kJ/mol) |
| --- | --- | --- |
| S-H | CC(=O)c1cc([S])cc(-c2ccccc2)n1 + [H] (hydrogen atom) | 355.1 |
| C-S | CC(=O)c1c[c]cc(-c2ccccc2)n1 + [SH] (sulfanyl radical) | 368.6 |
| C-C | [CH3] (methyl radical) + O=[C]c1cc(S)cc(-c2ccccc2)n1 | 371.7 |
| C-C | C[C]=O (acetyl radical) + Sc1c[c]nc(-c2ccccc2)c1 | 392.4 |
| C-H | [CH2]C(=O)c1cc(S)cc(-c2ccccc2)n1 + [H] (hydrogen atom) | 400.0 |
| C-H | CC(=O)c1cc(S)cc(-c2[c]cccc2)n1 + [H] (hydrogen atom) | 466.5 |
| C-H | CC(=O)c1cc(S)[c]c(-c2ccccc2)n1 + [H] (hydrogen atom) | 470.3 |
| C-H | CC(=O)c1cc(S)cc(-c2c[c]ccc2)n1 + [H] (hydrogen atom) | 471.5 |
| C-H | CC(=O)c1cc(S)cc(-c2cc[c]cc2)n1 + [H] (hydrogen atom) | 472.7 |
| C-C | CC(=O)c1cc(S)c[c]n1 + [c]1ccccc1 (phenyl radical) | 481.2 |
| C-H | CC(=O)c1[c]c(S)cc(-c2ccccc2)n1 + [H] (hydrogen atom) | 483.3 |

### Fc1ccc(C=CBr)cc1

| bond | radicals formed | enthalpy of homolysis (kJ/mol) |
| --- | --- | --- |
| C-Br | [CH]=Cc1ccc(F)cc1 + [Br] (bromine atom) | 333.2 |
| C-H | Fc1ccc([C]=CBr)cc1 + [H] (hydrogen atom) | 425.4 |
| C-H | Fc1ccc(C=[C]Br)cc1 + [H] (hydrogen atom) | 452.7 |
| C-H | Fc1c[c]c(C=CBr)cc1 + [H] (hydrogen atom) | 467.9 |
| C-H | Fc1[c]cc(C=CBr)cc1 + [H] (hydrogen atom) | 482.2 |
| C-C | Fc1cc[c]cc1 + [CH]=CBr | 483.5 |
| C-F | [F] (fluorine atom) + BrC=Cc1cc[c]cc1 | 529.7 |

### CC(=O)c1ccnc(C(N)=O)n1

| bond | radicals formed | enthalpy of homolysis (kJ/mol) |
| --- | --- | --- |
| C-C | [CH3] (methyl radical) + NC(=O)c1nccc([C]=O)n1 | 379.1 |
| C-C | C[C]=O (acetyl radical) + NC(=O)c1n[c]ccn1 | 388.5 |
| C-H | [CH2]C(=O)c1ccnc(C(N)=O)n1 + [H] (hydrogen atom) | 398.0 |
| C-C | CC(=O)c1ccn[c]n1 + N[C]=O | 405.9 |
| C-N | CC(=O)c1ccnc([C]=O)n1 + [NH2] (amino radical) | 430.4 |
| C-H | CC(=O)c1c[c]nc(C(N)=O)n1 + [H] (hydrogen atom) | 451.2 |
| N-H | CC(=O)c1ccnc(C([NH])=O)n1 + [H] (hydrogen atom) | 485.5 |
| C-H | CC(=O)c1[c]cnc(C(N)=O)n1 + [H] (hydrogen atom) | 488.4 |

### NC1CCCC(F)C1

| bond | radicals formed | enthalpy of homolysis (kJ/mol) |
| --- | --- | --- |
| C-N | [NH2] (amino radical) + FC1C[CH]CCC1 | 361.5 |
| C-H | N[C]1CCCC(F)C1 + [H] (hydrogen atom) | 380.5 |
| C-H | NC1CCC[C](F)C1 + [H] (hydrogen atom) | 411.4 |
| C-H | NC1C[CH]CC(F)C1 + [H] (hydrogen atom) | 415.0 |
| C-H | NC1[CH]CCC(F)C1 + [H] (hydrogen atom) | 418.4 |
| C-H | NC1CC[CH]C(F)C1 + [H] (hydrogen atom) | 418.9 |
| N-H | [NH]C1CCCC(F)C1 + [H] (hydrogen atom) | 420.7 |
| C-H | NC1[CH]C(F)CCC1 + [H] (hydrogen atom) | 421.7 |
| C-F | NC1C[CH]CCC1 + [F] (fluorine atom) | 482.0 |